Calculated positions (nm), relaxed molecules. Atoms in the order of the SMILES, hydrogens last

atom x y z
N1 0.2205 0.1767 0.1694
C2 0.0874 0.2218 0.1520
O3 0.0268 0.1880 0.0236
C4 -0.0057 0.0586 0.0095
O5 0.0141 -0.0250 0.0952
C6 -0.0671 0.0321 -0.1216
C7 -0.1082 -0.0898 -0.1579
C8 -0.0991 -0.2153 -0.0774
O9 -0.1545 -0.3189 -0.1576
H10 0.2248 0.0759 0.1707
H11 0.2826 0.2126 0.0985
H12 0.0241 0.1803 0.2298
H13 0.0834 0.3302 0.1531
H14 -0.0783 0.1163 -0.1881
H15 -0.1530 -0.1028 -0.2556
H16 -0.1536 -0.2039 0.0165
H17 0.0049 -0.2360 -0.0515
H18 -0.1490 -0.4009 -0.1085

SMILES: NCOC(=O)/C=C\CO


atom x y z
O1 -0.1150 0.2726 -0.0482
C2 -0.0136 0.2253 -0.0929
C3 0.1026 0.1858 -0.0041
F4 0.2010 0.1303 -0.0843
C5 0.0617 0.0878 0.1048
C6 0.0033 -0.0393 0.0498
C7 -0.1342 -0.0562 0.0371
C8 -0.1832 -0.1747 -0.0166
N9 -0.1057 -0.2754 -0.0575
C10 0.0262 -0.2583 -0.0451
C11 0.0849 -0.1437 0.0071
H12 0.0013 0.2085 -0.2008
H13 0.1440 0.2764 0.0407
H14 0.1498 0.0663 0.1653
H15 -0.0112 0.1388 0.1678
H16 -0.2025 0.0217 0.0682
H17 -0.2899 -0.1896 -0.0268
H18 0.0880 -0.3406 -0.0787
H19 0.1924 -0.1361 0.0140

SMILES: O=C[C@H](F)Cc1ccncc1


atom x y z
C1 -0.2943 0.3208 0.0437
C2 -0.2698 0.2062 0.0153
C3 -0.2396 0.0680 -0.0196
C4 -0.1419 0.0520 -0.1335
C5 -0.0846 0.1537 -0.1974
C6 -0.1175 -0.0907 -0.1755
O7 -0.1090 -0.1812 -0.0668
C8 0.0025 -0.1727 0.0126
C9 0.1074 -0.0913 -0.0055
N10 0.2249 -0.0923 0.0710
C11 0.2251 -0.1823 0.1838
C12 0.2692 0.0414 0.1067
H13 -0.3165 0.4213 0.0695
H14 -0.3323 0.0156 -0.0447
H15 -0.1994 0.0164 0.0678
H16 -0.1073 0.2562 -0.1720
H17 -0.0139 0.1356 -0.2774
H18 -0.2027 -0.1264 -0.2333
H19 -0.0280 -0.0972 -0.2379
H20 -0.0031 -0.2450 0.0923
H21 0.1081 -0.0180 -0.0849
H22 0.2091 -0.2844 0.1497
H23 0.3220 -0.1771 0.2330
H24 0.1472 -0.1576 0.2575
H25 0.2717 0.1037 0.0175
H26 0.2030 0.0891 0.1802
H27 0.3697 0.0363 0.1482

SMILES: C#CCC(=C)CO/C=C/N(C)C